Geometry and vibrations (computed, isolated molecules, Å, at the energy minimum):

**N[C@H]1CCC[C@@H](C(F)(F)F)[C@H](Nc2cc(CO)ns2)C1, C12H18F3N3OS**

Frequencies (harmonic, cm-1): 23, 33, 43, 51, 62, 77, 125, 133, 166, 169, 208, 225, 238, 274, 277, 286, 299, 312, 322, 335, 359, 398, 436, 454, 465, 525, 543, 551, 562, 579, 590, 614, 628, 660, 688, 717, 782, 784, 804, 819, 847, 856, 863, 884, 921, 960, 976, 997, 1006, 1033, 1039, 1080, 1089, 1102, 1106, 1120, 1155, 1170, 1185, 1194, 1218, 1233, 1241, 1250, 1263, 1265, 1288, 1306, 1308, 1335, 1356, 1366, 1376, 1389, 1395, 1406, 1414, 1415, 1430, 1440, 1482, 1487, 1494, 1497, 1506, 1511, 1517, 1539, 1592, 1661, 2971, 3014, 3014, 3030, 3042, 3044, 3052, 3059, 3067, 3080, 3086, 3107, 3113, 3227, 3491, 3577, 3594, 3748
Zero-point energy: 810 kJ/mol
Entropy at 298.15 K (vibrations below 60 cm^-1 counted as 60): 598.7 J/(mol K)
Rotational constants (GHz): 0.519, 0.163, 0.148

38
N[C@H]1CCC[C@@H](C(F)(F)F)[C@H](Nc2cc(CO)ns2)C1
H -0.4679 0.6449 -1.6128
C 1.4805 -0.0931 1.1705
C 0.2724 3.1623 -1.3399
H 1.8858 1.0274 -0.6046
H 1.3190 -0.6005 -0.8856
H -0.2496 3.9181 1.0701
N 2.9394 -0.2264 1.2397
F 1.5902 3.2605 -1.1207
C -1.5145 -1.2321 -0.1184
H 3.2720 -0.8434 0.5088
H 1.1755 3.0050 2.6982
H -1.3401 0.3067 1.1536
H -0.7265 -1.5382 -2.1315
H 1.7146 0.7820 3.0922
H 1.9537 2.5779 1.1963
H 0.0501 0.6736 2.6100
C -0.2109 2.8287 1.1040
H -1.5164 2.5051 -0.5545
H -2.3880 -5.4474 -0.8977
F 0.1211 2.6897 -2.5854
H 0.9740 -1.0414 1.3898
C 1.1559 0.2895 -0.2736
C -0.4666 2.3144 -0.3196
C 1.0498 0.9198 2.2374
N -1.3079 0.0970 0.1689
O -2.0289 -5.5780 -1.7835
N -2.2508 -3.6131 -0.0083
H -0.4715 -4.4325 -2.4627
C -1.5279 -4.3331 -2.1983
C 1.0731 2.3836 1.8077
F -0.2081 4.4129 -1.3386
C -1.6672 -3.2791 -1.1368
S -2.2972 -2.2943 0.9925
H -2.0587 -3.9989 -3.0947
H -1.0599 2.5284 1.7241
H 3.2089 -0.6487 2.1193
C -0.2584 0.8114 -0.5563
C -1.2190 -1.9384 -1.2597

**N[C@H]1CCC[C@H](C(F)F)C[C@H]1N(C(=O)O)C(=O)c1nnns1, C11H15F2N5O3S**

Frequencies (harmonic, cm-1): 16, 28, 41, 59, 69, 72, 94, 105, 125, 156, 173, 177, 194, 227, 240, 257, 265, 296, 314, 348, 379, 395, 412, 422, 438, 473, 498, 544, 566, 574, 580, 592, 636, 661, 685, 699, 721, 748, 779, 786, 805, 833, 871, 888, 899, 913, 933, 967, 976, 992, 1030, 1040, 1061, 1088, 1098, 1120, 1130, 1144, 1165, 1182, 1190, 1203, 1221, 1234, 1261, 1262, 1284, 1300, 1328, 1336, 1345, 1364, 1389, 1394, 1395, 1403, 1410, 1415, 1421, 1426, 1436, 1455, 1475, 1490, 1496, 1500, 1508, 1652, 1748, 1808, 2953, 3023, 3025, 3040, 3057, 3063, 3064, 3075, 3087, 3092, 3129, 3157, 3504, 3593, 3792
Zero-point energy: 746 kJ/mol
Entropy at 298.15 K (vibrations below 60 cm^-1 counted as 60): 620.3 J/(mol K)
Rotational constants (GHz): 0.419, 0.161, 0.145

37
N[C@H]1CCC[C@H](C(F)F)C[C@H]1N(C(=O)O)C(=O)c1nnns1
N -3.2201 -1.4381 2.3624
C -2.4123 -0.5549 2.8910
N -4.0615 -1.3059 4.4248
H 3.0780 0.9760 -1.4828
H 2.3620 1.6378 -2.9372
C 0.7578 1.5011 0.1618
C 1.2489 2.0610 -1.1736
H -0.4842 -1.7065 -0.4866
S -2.7769 -0.2328 4.5081
C 0.3299 -1.0551 -0.1633
C 1.5170 -1.2007 -1.1263
H 1.8087 2.9786 -0.9741
N 1.8996 1.0688 0.9584
O -2.7514 1.0947 -0.8067
H 0.5392 -0.1513 -2.7585
H 2.5351 1.8452 1.0896
H 0.1830 2.3026 0.6469
O -0.1334 -0.0654 2.7153
F 0.4824 -2.9044 -2.4013
N -1.3913 0.3751 0.8587
C -2.6095 0.9571 0.5198
N -4.1440 -1.8437 3.2677
C 2.1295 1.1287 -2.0001
C -0.2437 0.3550 -0.0902
O -3.4344 1.3209 1.3165
H 1.5877 0.7675 1.8721
H 0.3742 2.3572 -1.7589
C 1.5737 -2.6216 -1.6324
H 0.6446 -1.3912 0.8214
H 2.1577 -0.6921 -3.1042
H 2.4588 -2.8260 -2.2347
C 1.5377 -0.2433 -2.3236
H 2.4361 -1.0405 -0.5610
C -1.2146 -0.0290 2.1717
F 1.5598 -3.5056 -0.5988
H -0.7131 0.5656 -1.0439
H -3.6109 1.5152 -0.9281

**N[C@H]1CCC[C@H](C(F)F)C[C@@H]1N(C(=O)O)C(=O)c1nnns1, C11H15F2N5O3S**

Frequencies (harmonic, cm-1): 25, 40, 43, 54, 80, 89, 97, 102, 121, 124, 151, 178, 194, 211, 248, 255, 300, 309, 315, 328, 370, 394, 408, 419, 445, 469, 489, 510, 552, 565, 579, 582, 631, 660, 662, 705, 727, 753, 780, 783, 797, 840, 850, 867, 891, 926, 931, 945, 979, 1036, 1045, 1052, 1066, 1087, 1105, 1128, 1134, 1138, 1168, 1182, 1194, 1198, 1220, 1230, 1262, 1265, 1286, 1297, 1315, 1331, 1348, 1354, 1362, 1382, 1385, 1395, 1403, 1409, 1422, 1425, 1433, 1456, 1475, 1493, 1496, 1509, 1512, 1671, 1764, 1807, 3003, 3019, 3031, 3044, 3048, 3066, 3068, 3075, 3092, 3093, 3094, 3118, 3499, 3586, 3790
Zero-point energy: 746 kJ/mol
Entropy at 298.15 K (vibrations below 60 cm^-1 counted as 60): 620.7 J/(mol K)
Rotational constants (GHz): 0.546, 0.143, 0.134

37
N[C@H]1CCC[C@H](C(F)F)C[C@@H]1N(C(=O)O)C(=O)c1nnns1
C -0.6070 0.6447 -1.1602
O 1.5397 2.1341 -0.0025
H 0.2577 0.8048 -1.8027
N 1.8739 1.5449 4.9983
H -1.0292 1.6280 -0.9568
N 0.0308 0.9965 1.2273
N 1.5517 -1.2408 1.3481
H 0.7010 -1.2981 -2.7607
C 0.8351 -2.1473 -0.7657
N 0.9531 1.9756 5.7747
C -1.3188 -1.6722 -2.0580
C -0.5718 0.7425 2.4579
F -2.2627 1.7403 -3.1431
N 1.4620 1.1212 3.7799
F -0.8017 0.3833 -4.0361
H -0.9560 -0.6343 0.5439
H 0.2648 -2.9817 -2.6337
H -2.6062 -0.0989 -1.3623
H 1.9960 -0.4710 1.8337
H 2.2302 -1.9884 1.2914
C 1.1035 -0.8626 0.0106
H -1.7548 -2.2248 -1.2238
H 1.7974 -2.6505 -0.8892
C -1.9217 0.4283 -3.2588
H 1.9410 3.0093 -0.0619
C 0.7367 2.1775 1.0717
O -1.5676 0.0758 2.5904
C 0.1638 1.2451 3.6573
S -0.5536 1.8704 5.0499
H -1.8212 -2.0450 -2.9537
H -2.7188 -0.0759 -3.8049
C 0.1702 -2.0167 -2.1342
H 0.2226 -2.7958 -0.1319
H 1.8464 -0.2727 -0.5380
O 0.6315 3.1365 1.7917
C -1.6582 -0.1802 -1.9005
C -0.1598 -0.0020 0.1519

**N[C@H]1CCC[C@](Cl)(COC=O)[C@@H]1/N=N/[C@@H]1CNCSC1, C12H21ClN4O2S**

Frequencies (harmonic, cm-1): 7, 34, 38, 56, 62, 68, 93, 125, 141, 174, 190, 192, 207, 241, 258, 270, 281, 306, 327, 336, 359, 363, 386, 408, 428, 433, 454, 493, 515, 543, 588, 640, 662, 686, 724, 767, 778, 784, 810, 846, 862, 868, 879, 892, 921, 934, 965, 981, 1005, 1010, 1040, 1045, 1062, 1070, 1077, 1103, 1109, 1118, 1121, 1144, 1150, 1172, 1179, 1188, 1210, 1246, 1254, 1261, 1275, 1300, 1302, 1316, 1322, 1332, 1342, 1343, 1369, 1380, 1388, 1393, 1397, 1404, 1408, 1414, 1436, 1470, 1472, 1474, 1487, 1488, 1493, 1506, 1506, 1594, 1673, 1787, 3037, 3038, 3040, 3042, 3044, 3048, 3050, 3051, 3055, 3080, 3086, 3093, 3098, 3103, 3107, 3108, 3130, 3147, 3511, 3524, 3596
Zero-point energy: 903 kJ/mol
Entropy at 298.15 K (vibrations below 60 cm^-1 counted as 60): 616.7 J/(mol K)
Rotational constants (GHz): 0.421, 0.160, 0.131

41
N[C@H]1CCC[C@](Cl)(COC=O)[C@@H]1/N=N/[C@@H]1CNCSC1
H -1.1480 1.7032 -0.4657
C -0.9421 -0.3779 -2.2796
C 2.2623 0.4284 0.5567
N 4.1785 0.9756 2.0938
C -1.2765 0.6971 -0.0573
H 4.1907 0.0575 2.5201
H 2.8288 2.3491 1.3225
H -0.0476 -0.8854 -1.9261
H -1.5196 -1.1683 2.0226
C 2.8286 1.3137 1.6717
H -2.9420 2.5937 1.0540
H 5.1579 2.0375 0.6178
C 5.1343 1.0235 1.0186
C -3.1983 -1.4009 0.7142
H -1.4479 -2.1154 -0.3127
C -2.0481 0.7742 1.2877
H -3.8777 1.3610 0.5845
H 2.1553 -0.6043 0.8976
H -3.0197 -0.5107 2.6830
H 2.7135 -0.1738 -1.4677
C -1.1102 -2.4011 -3.4799
O -1.5186 -1.1311 -3.3517
H 3.1710 1.4913 -1.0853
N 0.0438 0.1301 0.2632
O -0.3198 -2.9689 -2.7800
H -1.3398 1.2061 1.9987
H -4.1400 -0.9024 0.4753
H -3.4570 -2.3887 1.0948
C -2.4304 -0.6201 1.7738
H -0.6880 0.5964 -2.6922
N -3.2123 1.6473 1.2890
C 3.1301 0.4722 -0.6957
H 2.1711 1.2638 2.5393
S 4.7998 -0.1265 -0.3594
C -1.9176 -0.2163 -1.1213
Cl -3.3689 0.6380 -1.7920
N 0.9504 0.9750 0.1989
H 6.1254 0.7707 1.3865
H -1.6163 -2.8483 -4.3389
H -2.8977 -2.1092 -1.3133
C -2.3575 -1.5559 -0.5456